# Calculated reaction thermochemistry (gas phase, 298.15 K, ±3 kJ/mol)

{"reaction": "COc1ccc(C(F)CC=O)cc1 + chlorine, ClCl -> COc1ccc(C(F)(Cl)CC=O)cc1 + hydrogen chloride, Cl", "type": "chlorination of a saturated carbon", "heat_of_reaction_kj_per_mol": -124, "gibbs_energy_of_reaction_kj_per_mol": -121}
{"reaction": "COc1ccc(C(F)CC=O)cc1 + methane, C -> propanal, CCC=O + COc1ccc(CF)cc1", "type": "exchange of groups with methane", "heat_of_reaction_kj_per_mol": 27, "gibbs_energy_of_reaction_kj_per_mol": 15}
{"reaction": "COc1ccc(C(F)CC=O)cc1 + hydrogen peroxide, OO -> COc1ccc(C(F)CC(=O)O)cc1 + water, O", "type": "oxidation of the C(=O)-H group with hydrogen peroxide", "heat_of_reaction_kj_per_mol": -372, "gibbs_energy_of_reaction_kj_per_mol": -365}
{"reaction": "COc1ccc(C(F)CC=O)cc1 + chlorine, ClCl -> COc1ccc(C(F)C(Cl)C=O)cc1 + hydrogen chloride, Cl", "type": "chlorination of a saturated carbon", "heat_of_reaction_kj_per_mol": -110, "gibbs_energy_of_reaction_kj_per_mol": -108}
{"reaction": "COc1ccc(C(F)CCO)cc1 + chlorine, ClCl -> COc1ccc(C(F)CCO)c(Cl)c1 + hydrogen chloride, Cl", "type": "chlorination of the aromatic ring", "heat_of_reaction_kj_per_mol": -123, "gibbs_energy_of_reaction_kj_per_mol": -120}
{"reaction": "COc1ccc(C(F)CCO)cc1 -> COc1ccc(C(F)CC=O)cc1 + hydrogen, [H][H]", "type": "loss of hydrogen from the alcohol", "heat_of_reaction_kj_per_mol": 76, "gibbs_energy_of_reaction_kj_per_mol": 39}
{"reaction": "COc1ccc(C(F)CCO)cc1 + chlorine, ClCl -> COc1ccc(C(F)C(Cl)CO)cc1 + hydrogen chloride, Cl", "type": "chlorination of a saturated carbon", "heat_of_reaction_kj_per_mol": -126, "gibbs_energy_of_reaction_kj_per_mol": -123}
{"reaction": "COc1ccc(C(F)CCO)cc1 + methane, C -> 1-propanol, CCCO + COc1ccc(CF)cc1", "type": "exchange of groups with methane", "heat_of_reaction_kj_per_mol": 36, "gibbs_energy_of_reaction_kj_per_mol": 23}
{"reaction": "COc1ccc(CC(F)C#N)cc1 + water, O -> COc1ccc(CC(F)C(N)=O)cc1", "type": "addition of water to the C≡N bond", "heat_of_reaction_kj_per_mol": -101, "gibbs_energy_of_reaction_kj_per_mol": -52}
{"reaction": "COc1ccc(CC(F)C#N)cc1 + nitric acid, O[N+](=O)[O-] -> COc1ccc(CC(F)C#N)c([N+](=O)[O-])c1 + water, O", "type": "nitration of the aromatic ring with nitric acid", "heat_of_reaction_kj_per_mol": -120, "gibbs_energy_of_reaction_kj_per_mol": -111}
{"reaction": "COc1ccc(CC(F)C#N)cc1 + chlorine, ClCl -> COc1ccc(CC(F)C#N)c(Cl)c1 + hydrogen chloride, Cl", "type": "chlorination of the aromatic ring", "heat_of_reaction_kj_per_mol": -125, "gibbs_energy_of_reaction_kj_per_mol": -122}
{"reaction": "COc1ccc(CC(F)C#N)cc1 + nitric acid, O[N+](=O)[O-] -> COc1ccc(CC(F)C#N)cc1[N+](=O)[O-] + water, O", "type": "nitration of the aromatic ring with nitric acid", "heat_of_reaction_kj_per_mol": -101, "gibbs_energy_of_reaction_kj_per_mol": -95}
{"reaction": "COc1ccc(CC(F)C(F)(F)F)cc1 + chlorine, ClCl -> FC(Cc1ccc(OCCl)cc1)C(F)(F)F + hydrogen chloride, Cl", "type": "chlorination of a saturated carbon", "heat_of_reaction_kj_per_mol": -126, "gibbs_energy_of_reaction_kj_per_mol": -122}
{"reaction": "COc1ccc(CC(F)C(F)(F)F)cc1 + methane, C -> COc1ccc(CC(C)F)cc1 + fluoroform, FC(F)F", "type": "exchange of groups with methane", "heat_of_reaction_kj_per_mol": 13, "gibbs_energy_of_reaction_kj_per_mol": 4}
{"reaction": "COc1ccc(CC(F)C(F)(F)F)cc1 + chlorine, ClCl -> COc1ccc(CC(F)(Cl)C(F)(F)F)cc1 + hydrogen chloride, Cl", "type": "chlorination of a saturated carbon", "heat_of_reaction_kj_per_mol": -115, "gibbs_energy_of_reaction_kj_per_mol": -110}
{"reaction": "COc1ccc(CC(F)C(F)(F)F)cc1 + methane, C -> CCc1ccc(OC)cc1 + FCC(F)(F)F", "type": "exchange of groups with methane", "heat_of_reaction_kj_per_mol": 31, "gibbs_energy_of_reaction_kj_per_mol": 19}
{"reaction": "COc1ccc(CC(F)C2CO2)cc1 + chlorine, ClCl -> COc1ccc(CC(F)C2CO2)cc1Cl + hydrogen chloride, Cl", "type": "chlorination of the aromatic ring", "heat_of_reaction_kj_per_mol": -116, "gibbs_energy_of_reaction_kj_per_mol": -113}
{"reaction": "COc1ccc(CC(F)C2CO2)cc1 + water, O -> COc1ccc(CC(F)C(O)CO)cc1", "type": "opening of the epoxide with water", "heat_of_reaction_kj_per_mol": -96, "gibbs_energy_of_reaction_kj_per_mol": -51}
{"reaction": "COc1ccc(CC(F)C2CO2)cc1 + nitric acid, O[N+](=O)[O-] -> COc1ccc(CC(F)C2CO2)cc1[N+](=O)[O-] + water, O", "type": "nitration of the aromatic ring with nitric acid", "heat_of_reaction_kj_per_mol": -103, "gibbs_energy_of_reaction_kj_per_mol": -97}
{"reaction": "COc1ccc(CC(F)C2CO2)cc1 + chlorine, ClCl -> COc1ccc(CC(F)C2(Cl)CO2)cc1 + hydrogen chloride, Cl", "type": "chlorination of a saturated carbon", "heat_of_reaction_kj_per_mol": -129, "gibbs_energy_of_reaction_kj_per_mol": -124}
{"reaction": "CP(C)C(F)C[Si](C)(C)C + chlorine, ClCl -> CP(C)C(F)C[Si](C)(C)CCl + hydrogen chloride, Cl", "type": "chlorination of a saturated carbon", "heat_of_reaction_kj_per_mol": -111, "gibbs_energy_of_reaction_kj_per_mol": -108}
{"reaction": "CP(C)C(F)C[Si](C)(C)C + methane, C -> CC[Si](C)(C)C + CP(C)CF", "type": "exchange of groups with methane", "heat_of_reaction_kj_per_mol": 34, "gibbs_energy_of_reaction_kj_per_mol": 21}
{"reaction": "CP(C)C(F)C[Si](C)(C)C + chlorine, ClCl -> CP(C)C(F)(Cl)C[Si](C)(C)C + hydrogen chloride, Cl", "type": "chlorination of a saturated carbon", "heat_of_reaction_kj_per_mol": -132, "gibbs_energy_of_reaction_kj_per_mol": -126}
{"reaction": "CP(C)C(F)C[Si](C)(C)C + methane, C -> CC(F)P(C)C + C[Si](C)(C)C", "type": "exchange of groups with methane", "heat_of_reaction_kj_per_mol": 5, "gibbs_energy_of_reaction_kj_per_mol": -1}